**Reaction enthalpies from bond strengths, calculated (gas phase, 298.15 K, bond dissociation enthalpies in kcal/mol, machine-learned potential, ±0.5 kcal/mol)**

CS(=O)(=O)OCc1ccco1 + hydrogen ([H][H]) -> 2-methylfuran (Cc1ccco1) + CS(=O)(=O)O: ΔH -19.9 kcal/mol
  broken: C-O in CS(=O)(=O)OCc1ccco1 71.0, H-H in hydrogen ([H][H]) 104.1
  formed: C-H in 2-methylfuran (Cc1ccco1) 87.0, O-H in CS(=O)(=O)O 108.0